Calculated vibrations (isolated molecules, harmonic)

**Nc1ccc([C@@H]2CCC=C[C@H]2C=O)cc1, C13H15NO**

Frequencies (harmonic, cm-1): 35, 52, 69, 75, 126, 174, 222, 230, 270, 275, 313, 372, 387, 415, 424, 456, 508, 540, 550, 638, 646, 656, 712, 742, 744, 804, 815, 830, 839, 855, 899, 934, 951, 967, 971, 992, 1016, 1033, 1049, 1069, 1093, 1106, 1121, 1145, 1189, 1200, 1210, 1235, 1247, 1284, 1303, 1307, 1312, 1345, 1354, 1366, 1379, 1393, 1416, 1435, 1472, 1483, 1496, 1559, 1632, 1658, 1676, 1706, 1771, 2942, 2978, 3012, 3018, 3032, 3065, 3086, 3161, 3164, 3165, 3180, 3183, 3190, 3565, 3667
Zero-point energy: 158.6 kcal/mol
Entropy at 298.15 K (vibrations below 60 cm^-1 counted as 60): 485.1 J/(mol K)
Rotational constants (GHz): 1.193, 0.344, 0.300

**CN[C@@]1(S)C[C@H]1CO, C5H11NOS**

Frequencies (harmonic, cm-1): 104, 133, 168, 188, 216, 243, 262, 296, 379, 413, 497, 588, 635, 690, 767, 822, 854, 912, 943, 988, 1025, 1062, 1069, 1085, 1115, 1153, 1160, 1183, 1204, 1262, 1316, 1374, 1413, 1454, 1477, 1481, 1493, 1502, 1519, 1530, 2687, 2991, 3010, 3086, 3096, 3136, 3150, 3167, 3249, 3510, 3655
Zero-point energy: 101.1 kcal/mol
Entropy at 298.15 K (vibrations below 60 cm^-1 counted as 60): 388.8 J/(mol K)
Rotational constants (GHz): 2.430, 1.318, 1.010

**C=Cc1c[nH]c2cc(CO)ccc12, C11H11NO**

Frequencies (harmonic, cm-1): 31, 44, 97, 158, 184, 218, 253, 293, 337, 347, 407, 424, 433, 498, 516, 591, 613, 625, 674, 697, 767, 776, 808, 824, 833, 884, 894, 954, 963, 1000, 1015, 1016, 1070, 1113, 1117, 1170, 1182, 1210, 1252, 1272, 1304, 1334, 1355, 1373, 1391, 1421, 1446, 1459, 1489, 1512, 1544, 1579, 1612, 1675, 1689, 3023, 3086, 3143, 3171, 3173, 3188, 3221, 3253, 3262, 3693, 3832
Zero-point energy: 122.6 kcal/mol
Entropy at 298.15 K (vibrations below 60 cm^-1 counted as 60): 442.4 J/(mol K)
Rotational constants (GHz): 1.899, 0.477, 0.386